## Computed isomers (isolated molecules, 298.15 K, from a machine-learned potential, ±0.2 kcal/mol)

### C13H18N2O

isomer                                      relative enthalpy (kcal/mol)
C#CCC(=O)[C@@H]1[C@@H](C#C)C[C@@H](C)CN1CN  0.0
C#CCC(=O)[C@@H]1[C@H](C#C)C[C@H](C)CN1CN    0.3
C#CCC(=O)[C@@H]1[C@@H](C#C)C[C@H](C)CN1CN   0.8
C#CCC(=O)[C@@H]1[C@H](C#C)C[C@@H](C)CN1CN   1.8

### C5H5NO2

isomer           relative enthalpy (kcal/mol)
N#CC(=O)/C=C/CO  0.0
N#CC(=O)/C=C\CO  2.9

### C20H34N2O2

isomer                                                          relative enthalpy (kcal/mol)
CC(=O)[C@@H]1CCCCC[C@@H]1NC[C@@]1(/C=N/O)CC[C@@H]2CCC[C@H]2C1   0.0
CC(=O)[C@@H]1CCCCC[C@@H]1NC[C@]1(/C=N/O)CC[C@H]2CCC[C@H]2C1     1.9
CC(=O)[C@@H]1CCCCC[C@@H]1NC[C@@]1(/C=N\O)CC[C@@H]2CCC[C@@H]2C1  4.6
CC(=O)[C@@H]1CCCCC[C@@H]1NC[C@@]1(/C=N/O)CC[C@H]2CCC[C@@H]2C1   7.0

### C7H11FO

isomer          relative enthalpy (kcal/mol)
FCO/C=C/C1CCC1  0.0
FCO/C=C\C1CCC1  0.2

### C8H12O2

isomer               relative enthalpy (kcal/mol)
C=C(C)C/C=C/C(=O)OC  0.0
C=C(C)C/C=C\C(=O)OC  1.3

### C14H12O3

isomer                               relative enthalpy (kcal/mol)
c1ccc(O[C@@H]2O[C@H]2Oc2ccccc2)cc1   0.0
c1ccc(O[C@@H]2O[C@@H]2Oc2ccccc2)cc1  2.0